**Reaction energies (computed, gas phase, 298.15 K, from a machine-learned potential, ±4 kJ/mol)**

reaction: reaction enthalpy (kJ/mol) | ΔG (kJ/mol) | log10 K
C#Cc1cccc2c1NC(NS(=O)(=O)c1cc(OC)n[nH]1)CC2 + [H][H] (hydrogen) ⇌ C=Cc1cccc2c1NC(NS(=O)(=O)c1cc(OC)n[nH]1)CC2: -157.6 | -121.0 | 21.2
C#Cc1cccc2c1NC(NS(=O)(=O)c1cc(OC)n[nH]1)CC2 + ClCl (chlorine) ⇌ C#Cc1cccc2c1NC(NS(=O)(=O)c1cc(OC)n[nH]1)CC2Cl + Cl (hydrogen chloride): -127.5 | -123.8 | 21.7
C#Cc1cccc2c1NC(NS(=O)(=O)c1cc(OC)n[nH]1)CC2 + C (methane) ⇌ C#C (acetylene) + COc1cc(S(=O)(=O)NC2CCc3cccc(C)c3N2)[nH]n1: 44.6 | 43.0 | -7.5
C#Cc1cccc2c1NC(NS(=O)(=O)c1cc(OC)n[nH]1)CC2 + ClCl (chlorine) ⇌ C#Cc1cccc2c1NC(NS(=O)(=O)c1cc(OC)n[nH]1)C(Cl)C2 + Cl (hydrogen chloride): -118.0 | -115.2 | 20.2
C#Cc1cccc2c1NC(NS(=O)(=O)c1cc(OC)n[nH]1)CC2 + O[N+](=O)[O-] (nitric acid) ⇌ C#Cc1ccc([N+](=O)[O-])c2c1NC(NS(=O)(=O)c1cc(OC)n[nH]1)CC2 + O (water): -109.8 | -103.6 | 18.1
C#Cc1cccc2c1NC(NS(=O)(=O)c1cc(OC)n[nH]1)CC2 + ClCl (chlorine) ⇌ C#Cc1ccc(Cl)c2c1NC(NS(=O)(=O)c1cc(OC)n[nH]1)CC2 + Cl (hydrogen chloride): -125.0 | -121.7 | 21.3
C#Cc1cccc2c1NC(NS(=O)(=O)c1cc(OC)n[nH]1)CC2 + ClCl (chlorine) ⇌ C#Cc1cc(Cl)cc2c1NC(NS(=O)(=O)c1cc(OC)n[nH]1)CC2 + Cl (hydrogen chloride): -120.6 | -117.1 | 20.5
C#Cc1cccc2c1NC(NS(=O)(=O)c1cc(OC)n[nH]1)CC2 + O[N+](=O)[O-] (nitric acid) ⇌ C#Cc1cc([N+](=O)[O-])cc2c1NC(NS(=O)(=O)c1cc(OC)n[nH]1)CC2 + O (water): -132.2 | -124.8 | 21.9
O=C(CNS(=O)(=O)c1n[nH]nc1[N+](=O)[O-])C1CNCS1 + CN (methylamine) ⇌ CN=C(CNS(=O)(=O)c1n[nH]nc1[N+](=O)[O-])C1CNCS1 + O (water): 27.2 | 26.6 | -4.7
O=C(CNS(=O)(=O)c1n[nH]nc1[N+](=O)[O-])C1CNCS1 + 3 [H][H] (hydrogen) ⇌ Nc1n[nH]nc1S(=O)(=O)NCC(=O)C1CNCS1 + 2 O (water): -507.7 | -499.7 | 87.6
O=C(CNS(=O)(=O)c1n[nH]nc1[N+](=O)[O-])C1CNCS1 + [H][H] (hydrogen) ⇌ O=[N+]([O-])c1n[nH]nc1S(=O)(=O)NCC(O)C1CNCS1: -57.6 | -19.0 | 3.3
O=C(CNS(=O)(=O)c1n[nH]nc1[N+](=O)[O-])C1CNCS1 + O (water) ⇌ O=[N+]([O-])c1n[nH]nc1S(=O)(=O)NCC(O)(O)C1CNCS1: -19.8 | 26.4 | -4.6
O=C(CNS(=O)(=O)c1n[nH]nc1[N+](=O)[O-])C1CNCS1 + CO (methanol) ⇌ COC(O)(CNS(=O)(=O)c1n[nH]nc1[N+](=O)[O-])C1CNCS1: -12.9 | 42.4 | -7.4
O=C(CNS(=O)(=O)c1n[nH]nc1[N+](=O)[O-])C1CNCS1 + NO (hydroxylamine) ⇌ O=[N+]([O-])c1n[nH]nc1S(=O)(=O)NCC(=NO)C1CNCS1 + O (water): -41.9 | -34.7 | 6.1
O=C(CNS(=O)(=O)c1n[nH]nc1[N+](=O)[O-])C1CNCS1 + C (methane) ⇌ CC(=O)C1CNCS1 + CNS(=O)(=O)c1n[nH]nc1[N+](=O)[O-]: 25.1 | 3.3 | -0.6
C=Cc1cccc(S(=O)(=O)NC)c1 + Br (hydrogen bromide) ⇌ CNS(=O)(=O)c1cccc(CCBr)c1: -62.4 | -14.9 | 2.6
C=Cc1cccc(S(=O)(=O)NC)c1 + C (methane) ⇌ C=C (ethylene) + CNS(=O)(=O)c1cccc(C)c1: 28.2 | 22.2 | -3.9
C=Cc1cccc(S(=O)(=O)NC)c1 + Br (hydrogen bromide) ⇌ CNS(=O)(=O)c1cccc(C(C)Br)c1: -69.4 | -22.4 | 3.9
C=Cc1cccc(S(=O)(=O)NC)c1 + O (water) ⇌ CNS(=O)(=O)c1cccc(C(C)O)c1: -40.5 | 7.3 | -1.3
C=Cc1cccc(S(=O)(=O)NC)c1 + O[N+](=O)[O-] (nitric acid) ⇌ C=Cc1ccc([N+](=O)[O-])c(S(=O)(=O)NC)c1 + O (water): -104.2 | -96.9 | 17.0
C=Cc1cccc(S(=O)(=O)NC)c1 + ClCl (chlorine) ⇌ C=Cc1cccc(S(=O)(=O)NCCl)c1 + Cl (hydrogen chloride): -124.4 | -120.5 | 21.1
C=Cc1cccc(S(=O)(=O)NC)c1 + O[N+](=O)[O-] (nitric acid) ⇌ C=Cc1cc(S(=O)(=O)NC)ccc1[N+](=O)[O-] + O (water): -101.2 | -94.5 | 16.6
C=Cc1cccc(S(=O)(=O)NC)c1 + BrBr (bromine) ⇌ CNS(=O)(=O)c1cccc(C(Br)CBr)c1: -110.7 | -60.0 | 10.5